Conformers of CS[C@@]12CCCC[C@@]1(/C=N\O)[C@H](P(C)C)CC[C@H]2Cl, calculated (isolated molecules, atoms numbered as in the SMILES, hydrogens last, ±0.1 kcal/mol):

{"conformer": "1", "shape": "C1-S2-C3-C4 39°; C7-C8-C9-N10 158°; C9-N10-O11-H32 -179°; C8-C12-P13-C14 98°", "energy_above_the_lowest_kcal_per_mol": 0.00}
{"conformer": "2", "shape": "C1-S2-C3-C4 21°; C7-C8-C9-N10 5°; C9-N10-O11-H32 179°; C8-C12-P13-C14 160°", "energy_above_the_lowest_kcal_per_mol": 0.49}
{"conformer": "3", "shape": "C1-S2-C3-C4 32°; C7-C8-C9-N10 28°; C9-N10-O11-H32 178°; C8-C12-P13-C14 165°", "energy_above_the_lowest_kcal_per_mol": 2.22}
{"conformer": "4", "shape": "C1-S2-C3-C4 22°; C7-C8-C9-N10 177°; C9-N10-O11-H32 179°; C8-C12-P13-C14 158°", "energy_above_the_lowest_kcal_per_mol": 3.04}